Calculated conformers (gas phase, atoms numbered as in the SMILES, hydrogens last, ±0.1 kcal/mol)

**N[P@@H]C[C@@H]1CO1**

conformer: shape | energy above the lowest (kcal/mol)
- 1: H7-N1-P2-C3 159°; N1-P2-C3-C4 53°; P2-C3-C4-C5 -94° | 0.00
- 2: H7-N1-P2-C3 153°; N1-P2-C3-C4 43°; P2-C3-C4-C5 136° | 0.18
- 3: H7-N1-P2-C3 103°; N1-P2-C3-C4 50°; P2-C3-C4-C5 -94° | 0.44
- 4: H7-N1-P2-C3 -30°; N1-P2-C3-C4 -73°; P2-C3-C4-C5 149° | 0.70
- 5: H7-N1-P2-C3 158°; N1-P2-C3-C4 -74°; P2-C3-C4-C5 -90° | 0.88

**N[P@@H]CF**

- 1: H5-N1-P2-C3 103°; N1-P2-C3-F4 46° | 0.00
- 2: H5-N1-P2-C3 -61°; N1-P2-C3-F4 52° | 0.03
- 3: H5-N1-P2-C3 103°; N1-P2-C3-F4 -82° | 1.81
- 4: H5-N1-P2-C3 -67°; N1-P2-C3-F4 -84° | 2.18
- 5: H5-N1-P2-C3 103°; N1-P2-C3-F4 167° | 3.27

**N[P@@H]COc1ccccc1**

- 1: H11-N1-P2-C3 102°; N1-P2-C3-O4 46°; P2-C3-O4-C5 -175°; C3-O4-C5-C6 177° | 0.00
- 2: H11-N1-P2-C3 162°; N1-P2-C3-O4 53°; P2-C3-O4-C5 -179°; C3-O4-C5-C6 -1° | 0.17
- 3: H11-N1-P2-C3 163°; N1-P2-C3-O4 51°; P2-C3-O4-C5 82°; C3-O4-C5-C6 -175° | 1.29
- 4: H11-N1-P2-C3 101°; N1-P2-C3-O4 -79°; P2-C3-O4-C5 178°; C3-O4-C5-C6 -177° | 1.81
- 5: H11-N1-P2-C3 -71°; N1-P2-C3-O4 166°; P2-C3-O4-C5 -180°; C3-O4-C5-C6 -2° | 2.62

**Nc1ccc(C[P@@H]C(=O)O)cc1**

- 1: H13-N1-C2-C3 -156°; C4-C5-C6-P7 95°; C5-C6-P7-C8 -63°; C6-P7-C8-O9 -42°; P7-C8-O10-H20 175° | 0.00
- 2: H13-N1-C2-C3 -156°; C4-C5-C6-P7 87°; C5-C6-P7-C8 -168°; C6-P7-C8-O9 -33°; P7-C8-O10-H20 175° | 0.91
- 3: H13-N1-C2-C3 157°; C4-C5-C6-P7 90°; C5-C6-P7-C8 94°; C6-P7-C8-O9 -20°; P7-C8-O10-H20 178° | 1.13
- 4: H13-N1-C2-C3 -157°; C4-C5-C6-P7 101°; C5-C6-P7-C8 -56°; C6-P7-C8-O9 136°; P7-C8-O10-H20 -175° | 1.16
- 5: H13-N1-C2-C3 -28°; C4-C5-C6-P7 -85°; C5-C6-P7-C8 -163°; C6-P7-C8-O9 142°; P7-C8-O10-H20 -175° | 1.62

**Nc1ccc(C[P@@H]C(F)F)cc1**

- 1: H13-N1-C2-C3 26°; C4-C5-C6-P7 98°; C5-C6-P7-C8 -48°; C6-P7-C8-F9 175° | 0.00
- 2: H13-N1-C2-C3 -156°; C4-C5-C6-P7 -103°; C5-C6-P7-C8 68°; C6-P7-C8-F9 50° | 0.32
- 3: H13-N1-C2-C3 27°; C4-C5-C6-P7 -83°; C5-C6-P7-C8 -165°; C6-P7-C8-F9 -72° | 0.86
- 4: H13-N1-C2-C3 -157°; C4-C5-C6-P7 74°; C5-C6-P7-C8 79°; C6-P7-C8-F9 160° | 2.01
- 5: H13-N1-C2-C3 27°; C4-C5-C6-P7 -100°; C5-C6-P7-C8 88°; C6-P7-C8-F9 166° | 2.06

**Nc1ccc(C[P@@H]C2CC2)cc1**

- 1: H13-N1-C2-C3 -27°; C4-C5-C6-P7 -82°; C5-C6-P7-C8 -48°; C6-P7-C8-C9 -160° | 0.00
- 2: H13-N1-C2-C3 -27°; C4-C5-C6-P7 -104°; C5-C6-P7-C8 70°; C6-P7-C8-C9 -162° | 0.50
- 3: H13-N1-C2-C3 -155°; C4-C5-C6-P7 93°; C5-C6-P7-C8 -168°; C6-P7-C8-C9 -164° | 1.03